## Computed electron affinities of radicals (isolated molecules, 298.15 K, from a machine-learned potential, ±0.019 eV)

radical: anion, electron affinity (eV)
- Cc1cocc1[NH]: Cc1cocc1[NH-], 1.146